Electron affinities of radicals (computed, gas phase, 298.15 K, ±0.02 eV)

radical: anion, electron affinity (eV)
- [O]CCC(=C=O)CF: O=C=C(CF)CC[O-], 2.353
- O=C([CH]CO)Cc1ccncc1: O=C([CH-]CO)Cc1ccncc1, 2.537
- [O]CCC(=O)Cc1ccncc1: O=C(CC[O-])Cc1ccncc1, 2.783
- O=C([CH]c1ccncc1)CCO: O=C([CH-]c1ccncc1)CCO, 2.845
- [CH2]C(=O)OCC#CCF: [CH2-]C(=O)OCC#CCF, 2.004